# Bonds broken and formed, computed (isolated molecules, 298.15 K, bond dissociation enthalpies in kcal/mol, machine-learned potential, ±0.5 kcal/mol)

CC(C)(C)CSCC#N + [H][H] (hydrogen) -> CC(C)(C)CS + CC#N (acetonitrile)
Broken: S-C in CC(C)(C)CSCC#N 64.2, H-H in [H][H] (hydrogen) 104.1
Formed: S-H in CC(C)(C)CS 86.5, C-H in CC#N (acetonitrile) 96.3
ΔH = 168.3 - 182.8 = -14.5 kcal/mol

C=Cc1cncc(Cl)c1 + CCl (chloromethane) -> C=Cc1cncc(C)c1 + ClCl (chlorine)
Broken: C-Cl in C=Cc1cncc(Cl)c1 96.4, C-Cl in CCl (chloromethane) 83.6
Formed: C-C in C=Cc1cncc(C)c1 103.8, Cl-Cl in ClCl (chlorine) 57.8
ΔH = 180.0 - 161.6 = 18.4 kcal/mol

CC1(F)CCNCC1 + [H][H] (hydrogen) -> F (hydrogen fluoride) + CC1CCNCC1
Broken: F-C in CC1(F)CCNCC1 116.9, H-H in [H][H] (hydrogen) 104.1
Formed: F-H in F (hydrogen fluoride) 136.3, C-H in CC1CCNCC1 97.3
ΔH = 221.0 - 233.6 = -12.6 kcal/mol